# Computed isomers (isolated molecules, 298.15 K)

## C6H9NO2 (±0.19 kcal/mol)

| isomer | enthalpy above the lowest of these (kcal/mol) |
| --- | --- |
| NC(=O)/C=C/C=C/CO | 0.0 |
| NC(=O)/C=C\C=C\CO | 1.2 |
| NC(=O)/C=C/C=C\CO | 1.5 |
| NC(=O)/C=C\C=C/CO | 3.7 |

## C11H15N3O6S2 (±0.3 kcal/mol)

| isomer | enthalpy above the lowest of these (kcal/mol) |
| --- | --- |
| COC(=O)NS(=O)(=O)/C(=C/[C@@H]1CCCSC1)c1noc(O)n1 | 0.0 |
| COC(=O)NS(=O)(=O)/C(=C\[C@@H]1CCCSC1)c1noc(O)n1 | 4.6 |

## C11H12FN7O3S2 (±0.3 kcal/mol)

| isomer | enthalpy above the lowest of these (kcal/mol) |
| --- | --- |
| CC(=O)/C(=N/O)[C@@](S)(Sc1cn(CCO)nn1)c1nncnc1F | 0.0 |
| CC(=O)/C(=N\O)[C@@](S)(Sc1cn(CCO)nn1)c1nncnc1F | 2.7 |

## C6H6BrNO2 (±0.2 kcal/mol)

| isomer | enthalpy above the lowest of these (kcal/mol) |
| --- | --- |
| C=C/C=C(\C(N)=O)C(=O)Br | 0.0 |
| C=C/C=C(/C(N)=O)C(=O)Br | 2.1 |

## C10H18BrN (±0.2 kcal/mol)

| isomer | enthalpy above the lowest of these (kcal/mol) |
| --- | --- |
| CC[C@@]12CCC[C@@H]1[C@H](Br)NCC2 | 0.0 |
| CC[C@@]12CCC[C@H]1[C@@H](Br)NCC2 | 0.9 |
| CC[C@@]12CCC[C@@H]1[C@@H](Br)NCC2 | 1.6 |
| CC[C@@]12CCC[C@H]1[C@H](Br)NCC2 | 2.5 |

## C7H12N2O2 (±0.2 kcal/mol)

| isomer | enthalpy above the lowest of these (kcal/mol) |
| --- | --- |
| CN(C)CC(=O)/N=C/[C@@H]1CO1 | 0.0 |
| CN(C)CC(=O)/N=C\[C@@H]1CO1 | 1.5 |

## C12H13FO (±0.2 kcal/mol)

| isomer | enthalpy above the lowest of these (kcal/mol) |
| --- | --- |
| CC(=O)C/C=C(/C)c1ccc(F)cc1 | 0.0 |
| CC(=O)C/C=C(\C)c1ccc(F)cc1 | 1.0 |

## C13H25N3O2Si (±0.8 kcal/mol)

| isomer | enthalpy above the lowest of these (kcal/mol) |
| --- | --- |
| C[Si](C)(CC(N)=O)[C@@]12CCNC[C@@H](C=O)[C@@H]1CCN2 | 0.0 |
| CC(=O)N(C#C[C@@H](O)[C@@]1([Si](C)(C)C)CCNC1)CN | 39.1 |